# Computed electron affinities of radicals (isolated molecules, 298.15 K, ±0.5 kcal/mol)

{"radical": "Nc1cscc1C([O])=O", "anion": "Nc1cscc1C(=O)[O-]", "electron_affinity_kcal_per_mol": 89.1}
{"radical": "CN(C)C[N]C(=O)NCCc1ccccc1", "anion": "CN(C)C[N-]C(=O)NCCc1ccccc1", "electron_affinity_kcal_per_mol": 59.3}
{"radical": "CN(C)CNC(=O)[N]CCc1ccccc1", "anion": "CN(C)CNC(=O)[N-]CCc1ccccc1", "electron_affinity_kcal_per_mol": 61.7}
{"radical": "CC1C2C([NH])C12", "anion": "CC1C2C([NH-])C12", "electron_affinity_kcal_per_mol": 23.5}
{"radical": "[NH]C(=O)CNCc1ccccc1", "anion": "[NH-]C(=O)CNCc1ccccc1", "electron_affinity_kcal_per_mol": 72.3}
{"radical": "NC(=O)[CH]NCc1ccccc1", "anion": "NC(=O)[CH-]NCc1ccccc1", "electron_affinity_kcal_per_mol": 29.2}
{"radical": "NC(=O)C[N]Cc1ccccc1", "anion": "NC(=O)C[N-]Cc1ccccc1", "electron_affinity_kcal_per_mol": 39.1}